Calculated bond lengths and angles (isolated molecules, atoms numbered as in the SMILES, hydrogens last)

C[C@@H]1[C@H](NS(=O)(=O)C(C)(C)c2cnsn2)[C@@H]1[C@@H](N)C(C)(C)C:

bond     length (Å)
C1-C2    1.505
C2-C3    1.507
C3-N4    1.446
N4-S5    1.630
S5=O6    1.435
S5=O7    1.430
S5-C8    1.813
C8-C9    1.534
C8-C10   1.522
C8-C11   1.509
C11:C12  1.429
C12:N13  1.319
N13:S14  1.629
S14:N15  1.626
C3-C16   1.506
C16-C17  1.516
C17-N18  1.471
C17-C19  1.551
C19-C20  1.528
C19-C21  1.527
C19-C22  1.529
C16-C2   1.518
N15:C11  1.323

angle      value (degrees)
C1-C2-C3   121.1
C1-C2-C16  121.2
C3-C2-C16  59.7
C2-C3-N4   120.0
C2-C3-C16  60.5
N4-C3-C16  117.1
C3-N4-S5   119.0
N4-S5-O6   110.9
N4-S5-O7   106.1
N4-S5-C8   105.1
O6-S5-O7   119.8
O6-S5-C8   106.6
O7-S5-C8   107.5
S5-C8-C9   105.6

C[C@@H]1[C@@H]2CCCOC[C@H]2C[C@H]1NS(=O)(=O)c1ccccc1:

bond     length (Å)
C1-C2    1.518
C2-C3    1.558
C3-C4    1.527
C4-C5    1.528
C5-C6    1.523
C6-O7    1.419
O7-C8    1.415
C8-C9    1.519
C9-C10   1.524
C10-C11  1.525
C11-N12  1.459
N12-S13  1.630
S13=O14  1.426
S13=O15  1.426
S13-C16  1.766
C16:C17  1.390
C17:C18  1.391
C18:C19  1.391
C19:C20  1.393
C20:C21  1.389
C11-C2   1.534
C21:C16  1.392
C9-C3    1.546

angle      value (degrees)
C1-C2-C3   117.4
C1-C2-C11  112.4
C3-C2-C11  104.7
C2-C3-C4   116.0
C2-C3-C9   105.2
C4-C3-C9   110.5
C3-C4-C5   113.2
C4-C5-C6   116.2
C5-C6-O7   111.5
C6-O7-C8   115.4
O7-C8-C9   114.0
C8-C9-C10  114.0
C8-C9-C3   113.9
C10-C9-C3  105.4

C[C@@H]1[C@H]2CCCOC[C@H]2C[C@@H]1NS(=O)(=O)c1ccccc1:

bond     length (Å)
C1-C2    1.517
C2-C3    1.542
C3-C4    1.525
C4-C5    1.527
C5-C6    1.518
C6-O7    1.414
O7-C8    1.413
C8-C9    1.518
C9-C10   1.539
C10-C11  1.526
C11-N12  1.467
N12-S13  1.629
S13=O14  1.426
S13=O15  1.426
S13-C16  1.766
C16:C17  1.393
C17:C18  1.389
C18:C19  1.393
C19:C20  1.391
C20:C21  1.391
C11-C2   1.532
C21:C16  1.391
C9-C3    1.560

angle      value (degrees)
C1-C2-C3   114.8
C1-C2-C11  115.1
C3-C2-C11  104.1
C2-C3-C4   111.8
C2-C3-C9   105.4
C4-C3-C9   116.5
C3-C4-C5   114.6
C4-C5-C6   114.4
C5-C6-O7   114.6
C6-O7-C8   114.0
O7-C8-C9   113.4
C8-C9-C10  110.9
C8-C9-C3   117.0
C10-C9-C3  105.3

C[C@@H]1[C@@H]2CC[C@H]2[C@@H](CNCN)C[C@@H]1Nc1cnccn1:

bond     length (Å)
C1-C2    1.523
C2-C3    1.520
C3-C4    1.544
C4-C5    1.558
C5-C6    1.546
C6-C7    1.518
C7-C8    1.525
C8-N9    1.457
N9-C10   1.463
C10-N11  1.444
C7-C12   1.543
C12-C13  1.543
C13-N14  1.448
N14-C15  1.367
C15:C16  1.413
C16:N17  1.324
N17:C18  1.339
C18:C19  1.385
C19:N20  1.334
C13-C2   1.546
N20:C15  1.335
C6-C3    1.529

angle      value (degrees)
C1-C2-C3   113.8
C1-C2-C13  114.3
C3-C2-C13  103.0
C2-C3-C4   131.3
C2-C3-C6   114.5
C4-C3-C6   87.3
C3-C4-C5   86.3
C4-C5-C6   86.2
C5-C6-C7   132.3
C5-C6-C3   87.3
C7-C6-C3   114.1
C6-C7-C8   114.1
C6-C7-C12  104.1
C8-C7-C12  112.8